Reaction enthalpies from bond strengths, calculated (gas phase, 298.15 K, bond dissociation enthalpies in kcal/mol, machine-learned potential, ±0.5 kcal/mol)

CC1CC(Cl)C(=O)O1 + [H][H] (hydrogen) -> C (methane) + O=C1OCCC1Cl
Broken: C-C in CC1CC(Cl)C(=O)O1 91.5, H-H in [H][H] (hydrogen) 104.1
Formed: C-H in C (methane) 104.7, C-H in O=C1OCCC1Cl 98.4
ΔH = 195.6 - 203.1 = -7.5 kcal/mol